**Bonds broken and formed (computed, isolated molecules, 298.15 K, bond dissociation enthalpies in kcal/mol, machine-learned potential, ±0.5 kcal/mol)**

CCC1CCN(CO)C1 + O -> CCO + OCN1CCCC1
Broken: C-C in CCC1CCN(CO)C1 86.4, O-H in O 118.6
Formed: C-O in CCO 93.9, C-H in OCN1CCCC1 97.5
ΔH = 205.0 - 191.4 = 13.6 kcal/mol